Calculated enthalpies of isomers (gas phase, 298.15 K, from a machine-learned potential, ±0.04 eV):

C16H22N2O2S:

isomer: enthalpy above the lowest of these (eV)
COC(=O)C1(S[C@@H]2CCCc3ncncc32)CCCCC1: 0.000
O=S(=O)(NC1CC1)[C@@]12CCC[C@@H]1Cc1ccccc1NC2: 1.474
CCCO[C@@H]1C[C@H](C#Cn2ccc(C(=O)NC)c2)CCS1: 2.806

C16H25BrN2O2:

CO[C@@H]1CCNC[C@@H]1OC[C@@H]1c2[nH]ccc2C[C@@H](C)[C@H]1Br: 0.000
C=C[C@@]1(Br)C[C@H](/C=N/O)CC[C@H](/C=N/[C@@H]2CCCCO2)C1: 2.088